Isomers, computed (isolated molecules, 298.15 K)

C6H8O3 (±0.19 kcal/mol)

isomer,enthalpy above the lowest of these (kcal/mol)
C/C=C\C(=O)CC(=O)O,2.3
C/C=C/C(=O)CC(=O)O,0.0

C15H25NO5S (±0.3 kcal/mol)

isomer,enthalpy above the lowest of these (kcal/mol)
CO[C@@H]1C[C@H]2C[C@](C(N)=O)(S(=O)(=O)C3CCOCC3)CC[C@@H]21,11.4
CO[C@@H]1C[C@@H]2C[C@@](C(N)=O)(S(=O)(=O)C3CCOCC3)CC[C@H]21,6.0
CO[C@@H]1C[C@H]2C[C@@](C(N)=O)(S(=O)(=O)C3CCOCC3)CC[C@H]21,1.9
CO[C@@H]1C[C@@H]2C[C@@](C(N)=O)(S(=O)(=O)C3CCOCC3)CC[C@@H]21,0.0

C4H6ClN3 (±0.18 kcal/mol)

isomer,enthalpy above the lowest of these (kcal/mol)
[N-]=[N+]=NC/C=C\CCl,1.7
[N-]=[N+]=NC/C=C/CCl,0.0

C6H6BrF (±0.18 kcal/mol)

isomer,enthalpy above the lowest of these (kcal/mol)
F/C=C/C=C\C=C\Br,1.8
F/C=C/C=C\C=C/Br,1.4
F/C=C/C=C/C=C/Br,0.6
F/C=C/C=C/C=C\Br,0.0

C8H12N2Si (±0.2 kcal/mol)

isomer,enthalpy above the lowest of these (kcal/mol)
Nc1ccc([C@@H]2N[C@@H]2[SiH3])cc1,1.0
Nc1ccc([C@@H]2N[C@H]2[SiH3])cc1,0.0

C13H13NO (±0.7 kcal/mol)

isomer,enthalpy above the lowest of these (kcal/mol)
Cc1ccc(-c2cc(C3CC3)on2)cc1,50.3
C=CCc1cc(-c2ccc(C)cc2)on1,44.6
C=C(C)c1cc(-c2ccc(C)cc2)no1,40.0
COCc1cccc(-c2ccncc2)c1,19.9
COc1ccc(-c2ccc(N)cc2)cc1,9.7
OCCc1ccc(-c2ccncc2)cc1,8.6
Nc1ccc(-c2ccc(CO)cc2)cc1,3.3
Nc1cc(O)cc(Cc2ccccc2)c1,0.0